**Reaction thermochemistry, calculated (isolated molecules, 298.15 K, ±0.03 eV)**

| reaction | type | reaction enthalpy (eV) | Gibbs energy of reaction (eV) | log10 K |
| --- | --- | --- | --- | --- |
| Cc1ccccc1N + nitric acid (O[N+](=O)[O-]) = Cc1cc([N+](=O)[O-])ccc1N + water (O) | nitration of the aromatic ring with nitric acid | -1.429 | -1.371 | 23.2 |
| Cc1ccccc1N(C)C + chlorine (ClCl) = Cc1ccccc1N(C)CCl + hydrogen chloride (Cl) | chlorination of a saturated carbon | -1.468 | -1.453 | 24.6 |
| Cc1ccccc1S + chlorine (ClCl) = Sc1ccccc1CCl + hydrogen chloride (Cl) | chlorination of a saturated carbon | -1.212 | -1.175 | 19.9 |
| Cc1ccccc1S(C)(=O)=O + chlorine (ClCl) = Cc1ccc(Cl)cc1S(C)(=O)=O + hydrogen chloride (Cl) | chlorination of the aromatic ring | -1.231 | -1.210 | 20.5 |
| Cc1ccccc1[N+](=O)[O-] + chlorine (ClCl) = Cc1c(Cl)cccc1[N+](=O)[O-] + hydrogen chloride (Cl) | chlorination of the aromatic ring | -1.194 | -1.185 | 20.0 |
| Clc1ccccc1Br + chlorine (ClCl) = Clc1ccc(Cl)c(Br)c1 + hydrogen chloride (Cl) | chlorination of the aromatic ring | -1.221 | -1.202 | 20.3 |